## Conformers of CC(=O)c1cc(O[C@H](C)P(C)C)ccc1O[C@H]1CCCCN1, calculated (isolated molecules, atoms numbered as in the SMILES, hydrogens last, from a machine-learned potential, ±0.1 kcal/mol)

| conformer | shape | energy above the lowest (kcal/mol) |
| --- | --- | --- |
| 1 | C1-C2-C4-C5 -170°; C5-C6-O7-C8 -5°; C6-O7-C8-C9 -77°; O7-C8-P10-C11 48°; C14-C15-O16-C17 4°; O16 on C17 axial | 0.00 |
| 2 | C1-C2-C4-C5 -168°; C5-C6-O7-C8 -2°; C6-O7-C8-C9 -78°; O7-C8-P10-C11 -53°; C14-C15-O16-C17 5°; O16 on C17 equatorial | 2.03 |
| 3 | C1-C2-C4-C5 167°; C5-C6-O7-C8 0°; C6-O7-C8-C9 -81°; O7-C8-P10-C11 -170°; C14-C15-O16-C17 -52°; O16 on C17 equatorial | 2.68 |
| 4 | C1-C2-C4-C5 28°; C5-C6-O7-C8 -8°; C6-O7-C8-C9 -153°; O7-C8-P10-C11 74°; C14-C15-O16-C17 92°; O16 on C17 equatorial | 3.91 |
| 5 | C1-C2-C4-C5 -151°; C5-C6-O7-C8 -64°; C6-O7-C8-C9 -78°; O7-C8-P10-C11 -69°; C14-C15-O16-C17 -25° | 4.40 |